# Geometry of O=C(O)CC(=O)OOc1ccccc1, C9H8O5 (calculated, isolated molecules, Å, at the energy minimum)

Rotational constants (GHz): 1.520, 0.385, 0.328

22
O=C(O)CC(=O)OOc1ccccc1 C9H8O5
H -0.93 -1.22 3.25
C -0.47 0.23 -3.65
C 0.89 -0.16 3.12
H 1.58 0.55 -4.24
O 1.32 -0.37 4.38
O -1.78 -0.41 -0.36
C -1.33 -0.04 -2.61
H -0.86 0.34 -4.65
C 0.54 -0.06 -1.06
O -1.19 -0.79 0.88
H -1.02 0.45 3.83
C 1.39 0.20 -2.14
O -1.40 1.41 1.44
H 0.93 -0.17 -0.07
H -2.40 -0.14 -2.76
C -1.11 0.29 1.72
H 2.45 0.29 -1.95
O 1.63 0.02 2.19
C 0.90 0.34 -3.43
C -0.81 -0.18 -1.32
C -0.61 -0.20 3.06
H 2.28 -0.35 4.35